A relaxed molecule: calculated positions (Å); atoms in no particular order

atom  x (Å)   y (Å)   z (Å)
H1    -0.849  -0.648  -1.480
H2    2.711   1.346   0.951
C3    1.344   0.806   -0.646
C4    -1.847  -1.677  2.644
C5    2.799   0.751   -2.265
H6    3.082   0.603   -3.290
C7    -1.101  0.303   -1.015
H8    4.553   1.276   -1.090
O9    -3.419  0.803   -0.818
H10   -1.310  -2.574  2.931
O11   -1.028  -2.072  0.416
O12   -2.636  -0.513  0.764
C13   -2.469  0.222   -0.388
H14   -2.891  -1.735  2.944
O15   1.488   0.577   -1.984
C16   0.012   0.679   -0.059
C17   -1.745  -1.479  1.170
H18   -1.166  1.052   -1.804
O19   -0.162  0.878   1.127
C20   3.496   1.084   -1.147
C21   2.547   1.122   -0.088
H22   -1.407  -0.805  3.126

Bonds of each atom but hydrogen, with their lengths:
C3: O15 1.365, C16 1.461, C21 1.363
C4: H10 1.084, H14 1.088, C17 1.491, H22 1.089
C5: H6 1.074, O15 1.352, C20 1.359
C7: H1 1.088, C13 1.507, C16 1.515, H18 1.090
O9: C13 1.194
O11: C17 1.198
O12: C13 1.377, C17 1.375
C13: C7 1.507, O9 1.194, O12 1.377
O15: C3 1.365, C5 1.352
C16: C3 1.461, C7 1.515, O19 1.215
C17: C4 1.491, O11 1.198, O12 1.375
O19: C16 1.215
C20: C5 1.359, H8 1.076, C21 1.423
C21: H2 1.075, C3 1.363, C20 1.423

Double bonds: O9=C13, O11=C17, C16=O19
Aromatic bonds: C3:O15, C3:C21, C5:O15, C5:C20, C20:C21

SMILES: CC(=O)OC(=O)CC(=O)c1ccco1

Atoms in the order of the SMILES: C4, C17, O11, O12, C13, O9, C7, C16, O19, C3, C21, C20, C5, O15